Tautomers, computed (gas phase, 298.15 K, machine-learned potential, ±1 kcal/mol):

| tautomer A | tautomer B | ΔH (A to B) (kcal/mol) | ΔG (A to B) (kcal/mol) |
| --- | --- | --- | --- |
| O=C(O)C(N=c1ncs[nH]1)=c1cc2c(cc1[N+](=O)[O-])=CC2C(F)F | O=C(O)C(=Nc1ncsn1)c1cc2c(cc1[N+](=O)[O-])CC2C(F)F | -40.5 | -40.5 |
| O=[N+]([O-])c1cc2c(cc1C(N=c1ncs[nH]1)=C(O)O)=C(C(F)F)C=2 | O=C(O)C(=Nc1ncsn1)c1cc2c(cc1[N+](=O)[O-])CC2C(F)F | -56.8 | -56.1 |
| O=C(O)C(Nc1ncsn1)=c1cc2c(cc1[N+](=O)[O-])=CC2C(F)F | O=C(O)C(=Nc1ncsn1)c1cc2c(cc1[N+](=O)[O-])CC2C(F)F | -24.9 | -24.8 |
| O=C(O)C(N=c1ncs[nH]1)c1cc2c(cc1[N+](=O)[O-])=CC=2C(F)F | O=C(O)C(=Nc1ncsn1)c1cc2c(cc1[N+](=O)[O-])CC2C(F)F | -41.1 | -40.8 |
| O=C(O)C(=O)C1C=CC2=CC=NC2=C1Cl | O=C(O)C(=O)c1ccc2cc[nH]c2c1Cl | -33.0 | -32.6 |
| O=C(O)C(=O)c1ccc2c(c1Cl)N=CC2 | O=C(O)C(=O)c1ccc2cc[nH]c2c1Cl | -13.6 | -13.2 |
| O=C(O)C(O)=c1ccc2c(c1Cl)N=CC=2 | O=C(O)C(=O)c1ccc2cc[nH]c2c1Cl | -31.3 | -31.4 |
| O=C(O)C(C#Cc1cc2ncnc-2[nH]n1)c1cccnc1 | O=C(O)C(C#Cc1cc2[nH]cnc2nn1)c1cccnc1 | -0.7 | -0.8 |
| OC(O)=C(C#Cc1cc2ncnc-2[nH]n1)c1cccnc1 | O=C(O)C(C#Cc1cc2[nH]cnc2nn1)c1cccnc1 | -11.7 | -12.3 |
| OC(O)=C(C#Cc1cc2nc[nH]c2nn1)c1cccnc1 | O=C(O)C(C#Cc1cc2[nH]cnc2nn1)c1cccnc1 | -7.1 | -7.7 |
| O=C(O)C(C#Cc1cc2nc[nH]c2nn1)c1cccnc1 | O=C(O)C(C#Cc1cc2[nH]cnc2nn1)c1cccnc1 | 3.1 | 3.1 |
| O=C(O)C(CC(F)(F)F)Oc1cc(N=C(O)C2(F)CCCN2)n[nH]1 | O=C(O)C(CC(F)(F)F)Oc1cc(NC(=O)C2(F)CCCN2)[nH]n1 | -16.4 | -15.9 |
| O=C(Nc1cc(OC(CC(F)(F)F)=C(O)O)n[nH]1)C1(F)CCCN1 | O=C(O)C(CC(F)(F)F)Oc1cc(NC(=O)C2(F)CCCN2)[nH]n1 | -24.4 | -23.9 |
| O=C(O)C(CC(F)(F)F)Oc1cc(=NC(=O)C2(F)CCCN2)[nH][nH]1 | O=C(O)C(CC(F)(F)F)Oc1cc(NC(=O)C2(F)CCCN2)[nH]n1 | -24.9 | -24.8 |
| O=C(O)C(CC(F)(F)F)Oc1cc(NC(=O)C2(F)CCCN2)n[nH]1 | O=C(O)C(CC(F)(F)F)Oc1cc(NC(=O)C2(F)CCCN2)[nH]n1 | -6.7 | -6.4 |
| O=C(O)n1ncc(S(=O)(=O)CC(=C(O)O)c2nnsn2)c1C(F)S | O=C(O)C(CS(=O)(=O)c1cnn(C(=O)O)c1C(F)S)c1nnsn1 | -9.4 | -9.8 |
| O=C(O)C(CS(=O)(=O)c1cnn(C(=O)O)c1C(F)S)=C1N=NSN1 | O=C(O)C(CS(=O)(=O)c1cnn(C(=O)O)c1C(F)S)c1nnsn1 | -19.4 | -19.5 |
| OC(O)C(=Nc1ccccc1Cl)c1cncc2ccccc12 | O=C(O)C(Nc1ccccc1Cl)c1cncc2ccccc12 | -19.5 | -19.1 |
| OC(O)=C(Nc1ccccc1Cl)c1cncc2ccccc12 | O=C(O)C(Nc1ccccc1Cl)c1cncc2ccccc12 | -18.6 | -18.5 |